Bond dissociation enthalpy by substituent, computed (isolated molecules, 298.15 K, ±2 kJ/mol)

substituent	molecule	product	bond dissociation enthalpy (kJ/mol)
methoxy	COc1cc2ccc(CN)cc2o1	COc1cc2ccc(CN)[c]c2o1 + [H]	481
trifluoromethyl	NCc1ccc2cc(C(F)(F)F)oc2c1	NCc1[c]c2oc(C(F)(F)F)cc2cc1 + [H]	483
bromo	NCc1ccc2cc(Br)oc2c1	NCc1[c]c2oc(Br)cc2cc1 + [H]	482
acetoxy	CC(=O)Oc1cc2ccc(CN)cc2o1	CC(=O)Oc1cc2ccc(CN)[c]c2o1 + [H]	481
carboxy	NCc1ccc2cc(C(=O)O)oc2c1	NCc1[c]c2oc(C(=O)O)cc2cc1 + [H]	483
benzyl	NCc1ccc2cc(Cc3ccccc3)oc2c1	NCc1[c]c2oc(Cc3ccccc3)cc2cc1 + [H]	480
methylsulfonyl	CS(=O)(=O)c1cc2ccc(CN)cc2o1	CS(=O)(=O)c1cc2ccc(CN)[c]c2o1 + [H]	484
acetyl	CC(=O)c1cc2ccc(CN)cc2o1	CC(=O)c1cc2ccc(CN)[c]c2o1 + [H]	482
cyano	N#Cc1cc2ccc(CN)cc2o1	N#Cc1cc2ccc(CN)[c]c2o1 + [H]	483
nitro	NCc1ccc2cc([N+](=O)[O-])oc2c1	NCc1[c]c2oc([N+](=O)[O-])cc2cc1 + [H]	485
phenyl	NCc1ccc2cc(-c3ccccc3)oc2c1	NCc1[c]c2oc(-c3ccccc3)cc2cc1 + [H]	481
chloro	NCc1ccc2cc(Cl)oc2c1	NCc1[c]c2oc(Cl)cc2cc1 + [H]	482

substituent	molecule	product	bond dissociation enthalpy (kJ/mol)
acetamido	COC(=O)CNCNC(C)=O	[CH2]C(=O)OC + CC(=O)NC[NH]	341
mercapto	COC(=O)CNCS	[CH2]C(=O)OC + [NH]CS	332
methoxycarbonyl	COC(=O)CNCC(=O)OC	[CH2]C(=O)OC + COC(=O)C[NH]	329
carboxy	COC(=O)CNCC(=O)O	[CH2]C(=O)OC + [NH]CC(=O)O	329
hydroxymethyl	COC(=O)CNCCO	[CH2]C(=O)OC + [NH]CCO	334
bromo	COC(=O)CNCBr	[CH2]C(=O)OC + [NH]CBr	351
vinyl	C=CCNCC(=O)OC	C=CC[NH] + [CH2]C(=O)OC	333
acetoxy	COC(=O)CNCOC(C)=O	[CH2]C(=O)OC + CC(=O)OC[NH]	340
amino	COC(=O)CNCN	[CH2]C(=O)OC + [NH]CN	329
isopropyl	COC(=O)CNCC(C)C	[CH2]C(=O)OC + CC(C)C[NH]	329
nitro	COC(=O)CNC[N+](=O)[O-]	[CH2]C(=O)OC + [NH]C[N+](=O)[O-]	341
cyano	COC(=O)CNCC#N	[CH2]C(=O)OC + N#CC[NH]	340

substituent	molecule	product	bond dissociation enthalpy (kJ/mol)
ethyl	CCC1CNC(=O)C1	CC[C]1CNC(=O)C1 + [H]	404
formyl	O=CC1CNC(=O)C1	O=C[C]1CNC(=O)C1 + [H]	366
methoxy	COC1CNC(=O)C1	CO[C]1CNC(=O)C1 + [H]	397
chloro	O=C1CC(Cl)CN1	O=C1C[C](Cl)CN1 + [H]	401
cyclopropyl	O=C1CC(C2CC2)CN1	O=C1C[C](C2CC2)CN1 + [H]	397
H	O=C1CCCN1	O=C1C[CH]CN1 + [H]	410
hydroxymethyl	O=C1CC(CO)CN1	O=C1C[C](CO)CN1 + [H]	409
acetamido	CC(=O)NC1CNC(=O)C1	CC(=O)N[C]1CNC(=O)C1 + [H]	391
carboxy	O=C1CC(C(=O)O)CN1	O=C1C[C](C(=O)O)CN1 + [H]	377
amino	NC1CNC(=O)C1	N[C]1CNC(=O)C1 + [H]	382
aminomethyl	NCC1CNC(=O)C1	NC[C]1CNC(=O)C1 + [H]	406
ethynyl	C#CC1CNC(=O)C1	C#C[C]1CNC(=O)C1 + [H]	362